Tautomers (computed, gas phase, 298.15 K, ±3 kJ/mol)

tautomer A,tautomer B,ΔH (A to B) (kJ/mol),ΔG (A to B) (kJ/mol),B at equilibrium (%)
CC(=O)Oc1cccc(S(=O)(=O)NCC(=O)O)c1,C=C(O)Oc1cccc(S(=O)(=O)NC=C(O)O)c1,190,193,<1
CC(=O)Oc1cccc(S(=O)(=O)NCC(=O)O)c1,C=C(O)Oc1cccc(S(=O)(=O)NCC(=O)O)c1,105,107,<1
CC(=O)Oc1cccc(S(=O)(=O)NCC(=O)O)c1,CC(=O)Oc1cccc(S(=O)(=O)NC=C(O)O)c1,92,88,<1
CC(=O)Oc1cccc(S(=O)(=O)NCC(C)C)c1,C=C(O)Oc1cccc(S(=O)(=O)NCC(C)C)c1,107,109,<1
CC(=O)Oc1cccc(S(=O)(=O)NCC(N)=O)c1,C=C(O)Oc1cccc(S(=O)(=O)NCC(N)=O)c1,109,111,<1
CC(=O)Oc1cccc(S(=O)(=O)NCC(N)=O)c1,CC(=O)Oc1cccc(S(=O)(=O)NC=C(N)O)c1,93,91,<1
CC(=O)Oc1cccc(S(=O)(=O)NCC(N)=O)c1,CC(=O)Oc1cccc(S(=O)(=O)NCC(=N)O)c1,70,67,<1
CC(=O)Oc1cccc(S(=O)(=O)NCC(N)=O)c1,C=C(O)Oc1cccc(S(=O)(=O)NCC(=N)O)c1,169,172,<1
CC(=O)Oc1cccc(S(=O)(=O)NCC2CC2)c1,C=C(O)Oc1cccc(S(=O)(=O)NCC2CC2)c1,111,113,<1